A distorted molecule, computed positions (Å), relaxed positions (Å), forces (kcal/mol/Å, ±0.2) and work on the way back, half of force times distance (kcal/mol). Atoms in the order of the SMILES, hydrogens last

COC(=O)COCSC

C1: at (-2.846, -1.253, 0.621); relaxed (-2.778, -1.363, 0.453); force (-24.4, -161.5, -175.1); work (22.8)
O2: at (-1.401, -1.975, 0.031); relaxed (-1.432, -1.677, 0.079); force (-56.7, 142.1, 33.8); work (22.9)
C3: at (-0.889, -0.812, -0.441); relaxed (-0.784, -0.683, -0.543); force (-5.8, 85.3, -76.6); work (9.1)
O4: at (-1.391, 0.613, -0.741); relaxed (-1.265, 0.391, -0.786); force (50.3, -196.3, 51.9); work (23.8)
C5: at (0.404, -1.296, -1.016); relaxed (0.596, -1.151, -0.967); force (125.5, 79.2, 130.3); work (21.0)
O6: at (1.494, -0.164, -1.154); relaxed (1.476, -0.093, -1.222); force (5.0, -2.8, 7.4); work (-0.4)
C7: at (2.438, 0.116, -0.114); relaxed (2.272, 0.260, -0.115); force (-140.4, 92.8, -25.8); work (18.3)
S8: at (1.187, 0.837, 1.418); relaxed (1.386, 0.830, 1.345); force (52.9, 11.7, -34.9); work (6.5)
C9: at (0.818, 2.567, 0.605); relaxed (0.747, 2.386, 0.699); force (-297.1, -249.1, 26.9); work (34.4)
H10: at (-3.194, -2.318, 0.837); relaxed (-3.163, -2.255, 0.932); force (-8.0, 52.8, 19.6); work (2.5)
H11: at (-2.852, -0.393, 1.131); relaxed (-2.787, -0.521, 1.140); force (21.1, 59.3, 59.9); work (-2.8)
H12: at (-3.235, -0.992, -0.525); relaxed (-3.365, -1.113, -0.428); force (11.2, -12.2, 77.1); work (3.7)
H13: at (0.757, -1.593, -1.892); relaxed (0.470, -1.704, -1.900); force (-22.2, -47.8, -103.7); work (6.3)
H14: at (1.066, -1.910, -0.287); relaxed (0.984, -1.839, -0.212); force (-50.3, 5.2, -14.5); work (1.7)
H15: at (2.931, -0.621, 0.344); relaxed (2.865, -0.595, 0.222); force (45.1, -69.9, 30.9); work (-4.3)
H16: at (2.959, 0.978, -0.532); relaxed (2.936, 1.045, -0.468); force (8.2, -7.3, 13.1); work (0.1)
H17: at (1.492, 3.118, 0.781); relaxed (1.568, 3.046, 0.429); force (227.7, 173.0, 3.4); work (1.8)
H18: at (-0.009, 2.086, -0.082); relaxed (0.103, 2.193, -0.154); force (54.8, 49.9, -4.9); work (5.9)
H19: at (0.155, 2.887, 1.471); relaxed (0.166, 2.844, 1.496); force (3.0, -4.3, -18.6); work (-0.1)

Sum of the work: 173.1 kcal/mol. Energy above the relaxed shape: 219.0 kcal/mol